Conformers, computed (isolated molecules, atoms numbered as in the SMILES, hydrogens last, machine-learned potential, ±0.4 kJ/mol):

**O=C(O)C/C=C\c1ccc(F)cc1**

conformer,shape,ΔE (kJ/mol)
1,O1-C2-O3-H14 -1°; O1-C2-C4-C5 102°; C2-C4-C5-C6 -105°; C5-C6-C7-C8 -142°,0.0
2,O1-C2-O3-H14 1°; O1-C2-C4-C5 32°; C2-C4-C5-C6 -104°; C5-C6-C7-C8 -135°,2.6
3,O1-C2-O3-H14 0°; O1-C2-C4-C5 -10°; C2-C4-C5-C6 -146°; C5-C6-C7-C8 144°,2.6
4,O1-C2-O3-H14 1°; O1-C2-C4-C5 -87°; C2-C4-C5-C6 -116°; C5-C6-C7-C8 -138°,3.4

**C=CC[N@]1C[C@H]1SC**

conformer,shape,ΔE (kJ/mol)
1,C1-C2-C3-N4 -121°; C2-C3-N4-C5 154°; C5-C6-S7-C8 139°,0.0
2,C1-C2-C3-N4 124°; C2-C3-N4-C5 -87°; C5-C6-S7-C8 138°,2.1
3,C1-C2-C3-N4 -2°; C2-C3-N4-C5 -88°; C5-C6-S7-C8 137°,2.2
4,C1-C2-C3-N4 121°; C2-C3-N4-C5 153°; C5-C6-S7-C8 138°,4.2

**OB(O)C[C@H](c1cccnc1)c1ncccn1**

conformer,shape,ΔE (kJ/mol)
1,H18-O1-B2-O3 -178°; O1-B2-O3-H19 178°; O1-B2-C4-C5 -122°; B2-C4-C5-C6 51°; C4-C5-C6-C7 -73°; hydrogen bond O3-H···N13 1.85 Å,0.0
2,H18-O1-B2-O3 -178°; O1-B2-O3-H19 1°; O1-B2-C4-C5 -156°; B2-C4-C5-C6 178°; C4-C5-C6-C7 -68°,0.5
3,H18-O1-B2-O3 2°; O1-B2-O3-H19 -177°; O1-B2-C4-C5 -157°; B2-C4-C5-C6 -61°; C4-C5-C6-C7 -52°,1.0
4,H18-O1-B2-O3 -1°; O1-B2-O3-H19 0°; O1-B2-C4-C5 -27°; B2-C4-C5-C6 -64°; C4-C5-C6-C7 122°,16.3

**C#CCCN(NC(C)C)c1cnnc(O)c1**

conformer,shape,ΔE (kJ/mol)
1,C2-C3-C4-N5 62°; C3-C4-N5-N6 -88°; C4-N5-N6-C7 -76°; N5-N6-C7-C8 169°; C4-N5-C10-C11 -170°,0.0
2,C2-C3-C4-N5 180°; C3-C4-N5-N6 77°; C4-N5-N6-C7 120°; N5-N6-C7-C8 -70°; C4-N5-C10-C11 165°,3.2
3,C2-C3-C4-N5 -60°; C3-C4-N5-N6 -63°; C4-N5-N6-C7 -124°; N5-N6-C7-C8 -167°; C4-N5-C10-C11 25°,3.3
4,C2-C3-C4-N5 177°; C3-C4-N5-N6 -81°; C4-N5-N6-C7 -80°; N5-N6-C7-C8 -70°; C4-N5-C10-C11 19°,4.5
5,C2-C3-C4-N5 -177°; C3-C4-N5-N6 72°; C4-N5-N6-C7 -138°; N5-N6-C7-C8 -167°; C4-N5-C10-C11 -144°,10.5

**C=C(/C=C\N(C)C)c1ccc(C#N)cc1**

conformer,shape,ΔE (kJ/mol)
1,C1-C2-C3-C4 153°; C3-C4-N5-C6 176°; C1-C2-C8-C9 141°,0.0
2,C1-C2-C3-C4 -150°; C3-C4-N5-C6 20°; C1-C2-C8-C9 -142°,0.4
3,C1-C2-C3-C4 -50°; C3-C4-N5-C6 151°; C1-C2-C8-C9 152°,2.4
4,C1-C2-C3-C4 -40°; C3-C4-N5-C6 -174°; C1-C2-C8-C9 149°,3.4

**CN[C@]1(OC)OCNC[C@@H]1C=O**

conformer,shape,ΔE (kJ/mol)
1,C1-N2-C3-O4 -47°; N2-C3-O4-C5 -61°; C9-C10-C11-O12 -3°; N2 on C3 equatorial; O4 on C3 axial; C11 on C10 axial,0.0
2,C1-N2-C3-O4 -49°; N2-C3-O4-C5 -60°; C9-C10-C11-O12 102°; N2 on C3 equatorial; O4 on C3 axial; C11 on C10 axial,3.6
3,C1-N2-C3-O4 55°; N2-C3-O4-C5 -162°; C9-C10-C11-O12 -10°; N2 on C3 axial; O4 on C3 equatorial; C11 on C10 equatorial,12.1
4,C1-N2-C3-O4 68°; N2-C3-O4-C5 -164°; C9-C10-C11-O12 6°; N2 on C3 axial; O4 on C3 equatorial; C11 on C10 equatorial,14.6
5,C1-N2-C3-O4 -50°; N2-C3-O4-C5 -59°; C9-C10-C11-O12 100°; N2 on C3 equatorial; O4 on C3 axial; C11 on C10 axial,16.3